## Electron affinities of radicals (computed, gas phase, 298.15 K, ±2 kJ/mol)

radical                        anion                           electron affinity (kJ/mol)
[O]C(=O)CCC(=O)OO[N+](=O)[O-]  O=C([O-])CCC(=O)OO[N+](=O)[O-]  384
O=C[CH]OC(=O)NCC1CC1           O=C[CH-]OC(=O)NCC1CC1           175
O=CCOC(=O)[N]CC1CC1            O=CCOC(=O)[N-]CC1CC1            301
CCCCOS([O])(=O)=O              CCCCOS(=O)(=O)[O-]              459
CN=C([CH]C(C)=O)c1ccco1        CN=C([CH-]C(C)=O)c1ccco1        238
[CH2]C(=O)CC(=NC)c1ccco1       [CH2-]C(=O)CC(=NC)c1ccco1       206
C[N]c1nnsn1                    C[N-]c1nnsn1                    244